Vibrations, computed (gas phase, harmonic)

**CCO[C@@H](O)[C@H](CN)c1ccccc1, C11H17NO2**

Vibrational wavenumbers, cm⁻¹: 30, 44, 52, 95, 120, 135, 188, 226, 254, 267, 290, 304, 322, 336, 411, 419, 458, 539, 587, 627, 630, 714, 744, 763, 784, 808, 822, 867, 870, 897, 924, 945, 982, 997, 1013, 1018, 1022, 1035, 1053, 1098, 1102, 1104, 1129, 1146, 1173, 1190, 1205, 1209, 1222, 1282, 1308, 1329, 1343, 1358, 1371, 1375, 1393, 1414, 1420, 1425, 1485, 1497, 1506, 1516, 1525, 1526, 1533, 1628, 1650, 1653, 3010, 3024, 3042, 3055, 3058, 3100, 3105, 3118, 3130, 3163, 3181, 3191, 3204, 3212, 3494, 3525, 3587
Zero-point energy: 7.371 eV
Entropy at 298.15 K (vibrations below 60 cm^-1 counted as 60): 491.3 J/(mol K)
Rotational constants (GHz): 1.228, 0.385, 0.358

**CCO[C@@H](O)[C@@]1(N)CCCC[C@]1(CO)S(C)(=O)=O, C11H23NO5S**

Vibrational wavenumbers, cm⁻¹: 38, 55, 67, 94, 123, 130, 166, 177, 199, 202, 229, 241, 254, 270, 276, 289, 301, 314, 327, 346, 348, 359, 376, 392, 396, 417, 453, 501, 508, 538, 547, 581, 605, 646, 653, 701, 777, 786, 817, 824, 864, 894, 902, 918, 944, 971, 982, 985, 1001, 1029, 1052, 1064, 1070, 1097, 1103, 1107, 1127, 1140, 1146, 1157, 1171, 1192, 1207, 1230, 1245, 1258, 1295, 1306, 1322, 1328, 1345, 1349, 1351, 1371, 1377, 1387, 1394, 1402, 1408, 1414, 1442, 1448, 1457, 1474, 1486, 1488, 1494, 1496, 1499, 1508, 1510, 1522, 1537, 1671, 2998, 3011, 3038, 3041, 3043, 3048, 3064, 3069, 3070, 3077, 3084, 3089, 3096, 3120, 3127, 3128, 3132, 3168, 3196, 3493, 3568, 3671, 3790
Zero-point energy: 9.694 eV
Entropy at 298.15 K (vibrations below 60 cm^-1 counted as 60): 576.7 J/(mol K)
Rotational constants (GHz): 0.559, 0.307, 0.261